# Calculated heats of reaction (gas phase, 298.15 K, ±3 kJ/mol)

reaction	type	heat of reaction (kJ/mol)	Gibbs energy of reaction (kJ/mol)
FCNc1cccc(S)c1 + O[N+](=O)[O-] (nitric acid) → O=[N+]([O-])c1ccc(S)cc1NCF + O (water)	nitration of the aromatic ring with nitric acid	-132.1	-123.5